Enthalpies of isomers (calculated, isolated molecules, 298.15 K, from a machine-learned potential, ±1.6 kJ/mol)

C7H14ClOP

| isomer | enthalpy above the lowest of these (kJ/mol) |
| --- | --- |
| CC(=O)C[C@H](Cl)CP(C)C | 0.0 |
| CP(C)[C@H](CC=O)CCCl | 48.0 |
| CO[C@H]1C[C@@H](P(C)C)[C@@H]1Cl | 121.5 |
| CCOC[P@](C)[C@@H]1C[C@H]1Cl | 160.4 |

C13H25N5OS

| isomer | enthalpy above the lowest of these (kJ/mol) |
| --- | --- |
| ON[C@H]1CCNC[C@H]1/N=N/[C@@]12CCNC[C@@H]1CCSC2 | 0.0 |
| ON[C@H]1CCNC[C@@H]1/N=N/[C@]12CCNC[C@@H]1CCSC2 | 5.6 |